**Proton affinities of Clc1ncc(Br)nn1 (computed, gas phase, 298.15 K, ±0.5 kcal/mol)**

| ion formed | atom | proton affinity (kcal/mol) |
| --- | --- | --- |
| Clc1ncc(Br)n[nH+]1 | N | 201.6 |
| Clc1ncc(Br)[nH+]n1 | N | 198.7 |
| Clc1nnc(Br)c[nH+]1 | N | 190.2 |